## Proton affinities, calculated (isolated molecules, 298.15 K, ±0.5 kcal/mol)

### Fc1nccc(C2CC2)n1

ion formed: atom, proton affinity (kcal/mol)
- Fc1nc(C2CC2)cc[nH+]1: N, 213.4
- Fc1nccc(C2CC2)[nH+]1: N, 210.0

### COC(=O)c1cccc(OCO)c1

- COC(=[OH+])c1cccc(OCO)c1: O, 205.7
- COC(=O)c1cccc([OH+]CO)c1: O, 188.0
- COC(=O)c1cccc(OC[OH2+])c1: O, 186.2

### C=C(C1CO1)C1CO1

- C=C(C1CO1)C1C[OH+]1: O, 204.9

### O=C(O)c1ccc2ccccc2n1

- O=C(O)c1ccc2ccccc2[nH+]1: N, 223.3
- OC(=[OH+])c1ccc2ccccc2n1: O, 205.0

### CS(=O)(=O)OC1CCCCC1

- CS(=O)(=[OH+])OC1CCCCC1: O, 196.0
- CS(=O)(=O)[OH+]C1CCCCC1: O, 183.1